Calculated conformers (gas phase, atoms numbered as in the SMILES, hydrogens last, from a machine-learned potential, ±0.1 kcal/mol)

C[C@@H]1C[C@@H](C(F)F)CS[C@H]1OC(F)(F)F:

{"conformer": "1", "shape": "C3-C4-C5-F6 -56°; S9-C10-O11-C12 -105°; C10-O11-C12-F13 -64°; C1 on C2 equatorial; C5 on C4 axial; O11 on C10 equatorial", "energy_above_the_lowest_kcal_per_mol": 0.00}
{"conformer": "2", "shape": "C3-C4-C5-F6 178°; S9-C10-O11-C12 -93°; C10-O11-C12-F13 -67°", "energy_above_the_lowest_kcal_per_mol": 0.98}
{"conformer": "3", "shape": "C3-C4-C5-F6 53°; S9-C10-O11-C12 -104°; C10-O11-C12-F13 57°; C1 on C2 equatorial; C5 on C4 axial; O11 on C10 equatorial", "energy_above_the_lowest_kcal_per_mol": 3.16}
{"conformer": "4", "shape": "C3-C4-C5-F6 -171°; S9-C10-O11-C12 -130°; C10-O11-C12-F13 -57°", "energy_above_the_lowest_kcal_per_mol": 3.76}
{"conformer": "5", "shape": "C3-C4-C5-F6 60°; S9-C10-O11-C12 80°; C10-O11-C12-F13 82°", "energy_above_the_lowest_kcal_per_mol": 3.95}

C[C@@H]1C[C@H](C(F)F)CS[C@@H]1OC(F)(F)F:

{"conformer": "1", "shape": "C3-C4-C5-F6 178°; S9-C10-O11-C12 99°; C10-O11-C12-F13 -56°; C1 on C2 equatorial; C5 on C4 equatorial; O11 on C10 axial", "energy_above_the_lowest_kcal_per_mol": 0.00}
{"conformer": "2", "shape": "C3-C4-C5-F6 178°; S9-C10-O11-C12 -46°; C10-O11-C12-F13 69°; C1 on C2 equatorial; C5 on C4 equatorial; O11 on C10 axial", "energy_above_the_lowest_kcal_per_mol": 6.49}